# Geometry (computed, isolated molecules, Å, at the energy minimum)

39
C14H21O3P
C -1.73 -3.13 2.50
H -1.23 0.86 2.68
C -0.14 1.34 -4.19
C 1.54 0.47 -0.88
H -1.19 -3.18 3.44
C 0.76 1.00 0.33
H -1.16 -1.87 -3.87
H 2.39 1.15 -1.05
H 2.57 -0.50 2.68
H 0.19 -1.68 -1.80
H 1.95 -0.51 -0.64
O 0.60 -1.12 2.80
H -2.36 1.13 1.37
C -0.50 0.21 0.72
C 0.09 -0.83 -2.47
O 0.55 -2.34 0.56
H -1.07 0.01 -0.20
H -2.79 -3.28 2.67
C 0.21 2.42 0.19
C 2.00 -1.40 2.92
H -0.09 2.84 2.28
C -0.79 0.15 -4.49
H 2.29 -2.20 2.25
H 2.19 -1.68 3.95
C -1.31 1.16 1.64
C 0.74 0.36 -2.15
H 1.45 1.00 1.18
P -0.16 -1.39 1.43
H 1.13 2.37 -2.80
H -0.38 2.49 -0.72
C -0.69 2.56 1.42
H -1.36 -3.89 1.81
H -1.37 0.07 -5.40
H -1.45 3.33 1.29
H -0.22 2.19 -4.85
H 0.99 3.17 0.14
O -1.59 -1.83 1.92
C -0.67 -0.93 -3.63
C 0.62 1.44 -3.02
SMILES: COP(=O)(OC)[C@H]1CCC[C@@H]1Cc1ccccc1

34
C9H20NO3P
H 0.56 -2.46 2.15
N 0.06 -0.43 1.75
H -1.10 -1.97 2.55
H 1.32 -0.47 3.47
H -3.62 -0.74 0.50
C 0.81 -0.53 -0.65
H -2.71 -0.34 -3.27
C 0.42 0.04 3.08
H -1.52 -0.23 -4.59
H 0.81 1.90 0.89
H -3.24 0.90 -0.08
C -0.29 -1.84 1.83
C -1.78 0.11 -3.59
C 1.15 -0.22 0.81
H 0.60 1.11 3.08
H 3.36 1.61 -0.58
H 1.99 -0.88 1.08
H 0.73 -1.60 -0.85
C 2.29 1.41 -0.63
C 2.00 0.11 -1.39
H 2.85 -0.58 -1.30
H -0.40 -0.17 3.77
O -1.95 -0.63 -0.63
H 2.37 1.42 1.57
H -0.64 -2.20 0.86
C -2.83 -0.02 0.32
O -0.89 1.66 -1.06
C 1.66 1.23 0.77
H 1.81 0.26 -2.45
O -0.71 -0.30 -2.73
P -0.74 0.21 -1.23
H -2.29 0.19 1.24
H -1.86 1.20 -3.58
H 1.82 2.25 -1.13
SMILES: COP(=O)(OC)[C@H]1CCC[C@H]1N(C)C

34
C9H20NO3P
H 0.29 -3.00 1.01
O -1.49 1.54 -0.32
C -0.59 -3.01 -1.77
H 0.91 -1.03 2.36
H 1.00 0.54 -1.10
H -2.28 3.42 0.04
H -1.98 -0.79 -2.05
O -0.67 1.06 2.08
H 1.62 -2.67 -0.11
H -2.93 2.10 1.06
H -0.67 -3.29 -2.82
H -1.58 -3.10 -1.32
H 2.46 -1.83 2.03
H 0.67 2.97 2.60
C 1.09 3.37 1.68
H 0.88 4.44 1.61
H 2.16 3.21 1.66
P -0.29 1.36 0.69
C -2.58 2.37 0.06
H 0.08 -3.72 -1.29
C 1.99 -0.12 0.74
O 0.49 2.74 0.55
H 2.82 -0.37 0.08
C 0.88 -2.21 0.55
H 2.28 0.74 1.34
N -0.07 -1.65 -1.68
H -0.97 -1.11 -3.47
H -3.37 2.20 -0.67
C 0.02 -1.24 -0.28
C 1.60 -1.34 1.57
C 0.73 0.14 -0.13
C -0.95 -0.78 -2.44
H -0.60 0.25 -2.41
H -0.99 -1.19 0.16
SMILES: COP(=O)(OC)[C@H]1CCC[C@@H]1N(C)C